Electron affinities of radicals (computed, isolated molecules, 298.15 K, machine-learned potential, ±0.02 eV):

{"radical": "N[C](N)C(=O)NCO", "anion": "N[C-](N)C(=O)NCO", "electron_affinity_ev": 1.016}
{"radical": "NC(N)C(=O)[N]CO", "anion": "NC(N)C(=O)[N-]CO", "electron_affinity_ev": 3.331}
{"radical": "NC(N)C(=O)NC[O]", "anion": "NC(N)C(=O)NC[O-]", "electron_affinity_ev": 2.612}
{"radical": "C=CCC([O])CC(C)C", "anion": "C=CCC([O-])CC(C)C", "electron_affinity_ev": 2.228}
{"radical": "[NH]c1ncc(Br)nn1", "anion": "[NH-]c1ncc(Br)nn1", "electron_affinity_ev": 3.037}
{"radical": "[CH2]C(=O)C=CC=O", "anion": "[CH2-]C(=O)C=CC=O", "electron_affinity_ev": 2.589}
{"radical": "[C]#CCOC(=O)C(C)O", "anion": "[C-]#CCOC(=O)C(C)O", "electron_affinity_ev": 3.504}
{"radical": "C#CCOC(=O)[C](C)O", "anion": "C#CCOC(=O)[C-](C)O", "electron_affinity_ev": 1.272}
{"radical": "C#CCOC(=O)C(C)[O]", "anion": "C#CCOC(=O)C(C)[O-]", "electron_affinity_ev": 2.616}
{"radical": "CC[CH]C(=O)COOC", "anion": "CC[CH-]C(=O)COOC", "electron_affinity_ev": 1.841}